Calculated electron affinities of radicals (gas phase, 298.15 K, ±0.5 kcal/mol)

radical	anion	electron affinity (kcal/mol)
N#CCC[C](N)C#N	N#CCC[C-](N)C#N	33.6
N#C[CH]CC(N)C#N	N#C[CH-]CC(N)C#N	48.9
N#CCCC([NH])C#N	N#CCCC([NH-])C#N	51.1
N#Cc1ccc(C(N)C[CH]C(=O)O)cc1	N#Cc1ccc(C(N)C[CH-]C(=O)O)cc1	52.0
N#Cc1ccc(C(N)CCC([O])=O)cc1	N#Cc1ccc(C(N)CCC(=O)[O-])cc1	90.5